Effects of one substituent, computed (isolated molecules, 298.15 K, machine-learned potential, ±0.5 kcal/mol):

Bond dissociation enthalpy:

substituent	molecule	product	bond dissociation enthalpy (kcal/mol)
silyl	CC(=O)CC(O)[SiH3]	C[C]=O + [CH2]C(O)[SiH3]	83.7
bromo	CC(=O)CC(O)Br	C[C]=O + [CH2]C(O)Br	83.9
acetyl	CC(=O)CC(O)C(C)=O	C[C]=O + [CH2]C(O)C(C)=O	84.9
formyl	CC(=O)CC(O)C=O	C[C]=O + [CH2]C(O)C=O	84.9
methylsulfonyl	CC(=O)CC(O)S(C)(=O)=O	C[C]=O + [CH2]C(O)S(C)(=O)=O	85.1
fluoromethyl	CC(=O)CC(O)CF	C[C]=O + [CH2]C(O)CF	85.1
2-oxopropyl	CC(=O)CC(O)CC(C)=O	C[C]=O + [CH2]C(O)CC(C)=O	85.2
acetoxy	CC(=O)CC(O)OC(C)=O	C[C]=O + [CH2]C(O)OC(C)=O	85.3
dimethylphosphino	CC(=O)CC(O)P(C)C	C[C]=O + [CH2]C(O)P(C)C	85.4
methoxymethyl	COCC(O)CC(C)=O	[CH2]C(O)COC + C[C]=O	85.5
chloro	CC(=O)CC(O)Cl	C[C]=O + [CH2]C(O)Cl	85.5
tert-butyl	CC(=O)CC(O)C(C)(C)C	C[C]=O + [CH2]C(O)C(C)(C)C	85.9
difluoromethyl	CC(=O)CC(O)C(F)F	C[C]=O + [CH2]C(O)C(F)F	86.0
isopropyl	CC(=O)CC(O)C(C)C	C[C]=O + [CH2]C(O)C(C)C	86.1
trifluoromethyl	CC(=O)CC(O)C(F)(F)F	C[C]=O + [CH2]C(O)C(F)(F)F	86.1
allyl	C=CCC(O)CC(C)=O	[CH2]C(O)CC=C + C[C]=O	86.1
carboxy	CC(=O)CC(O)C(=O)O	C[C]=O + [CH2]C(O)C(=O)O	86.2
ethynyl	C#CC(O)CC(C)=O	C#CC([CH2])O + C[C]=O	86.3
propynyl	CC#CC(O)CC(C)=O	[CH2]C(O)C#CC + C[C]=O	86.3
cyclopropyl	CC(=O)CC(O)C1CC1	C[C]=O + [CH2]C(O)C1CC1	86.3
benzyl	CC(=O)CC(O)Cc1ccccc1	C[C]=O + [CH2]C(O)Cc1ccccc1	86.5
trifluoromethoxy	CC(=O)CC(O)OC(F)(F)F	C[C]=O + [CH2]C(O)OC(F)(F)F	86.5
vinyl	C=CC(O)CC(C)=O	[CH2]C(O)C=C + C[C]=O	86.6
propargyl	C#CCC(O)CC(C)=O	C#CCC([CH2])O + C[C]=O	86.6
hydroxy	CC(=O)CC(O)O	C[C]=O + [CH2]C(O)O	86.6
methoxy	COC(O)CC(C)=O	[CH2]C(O)OC + C[C]=O	86.7
methyl	CC(=O)CC(C)O	C[C]=O + [CH2]C(C)O	86.7
cyano	CC(=O)CC(O)C#N	C[C]=O + [CH2]C(O)C#N	86.7
4-aminophenyl	CC(=O)CC(O)c1ccc(N)cc1	C[C]=O + [CH2]C(O)c1ccc(N)cc1	86.8
amino	CC(=O)CC(N)O	C[C]=O + [CH2]C(N)O	86.9
4-methoxyphenyl	COc1ccc(C(O)CC(C)=O)cc1	[CH2]C(O)c1ccc(OC)cc1 + C[C]=O	86.9
4-methylphenyl	CC(=O)CC(O)c1ccc(C)cc1	C[C]=O + [CH2]C(O)c1ccc(C)cc1	87.0
4-fluorophenyl	CC(=O)CC(O)c1ccc(F)cc1	C[C]=O + [CH2]C(O)c1ccc(F)cc1	87.1
phenyl	CC(=O)CC(O)c1ccccc1	C[C]=O + [CH2]C(O)c1ccccc1	87.2
4-chlorophenyl	CC(=O)CC(O)c1ccc(Cl)cc1	C[C]=O + [CH2]C(O)c1ccc(Cl)cc1	87.2
4-(trifluoromethyl)phenyl	CC(=O)CC(O)c1ccc(C(F)(F)F)cc1	C[C]=O + [CH2]C(O)c1ccc(C(F)(F)F)cc1	87.2
4-nitrophenyl	CC(=O)CC(O)c1ccc([N+](=O)[O-])cc1	C[C]=O + [CH2]C(O)c1ccc([N+](=O)[O-])cc1	87.2
cyanomethyl	CC(=O)CC(O)CC#N	C[C]=O + [CH2]C(O)CC#N	87.3
2-hydroxyethyl	CC(=O)CC(O)CCO	C[C]=O + [CH2]C(O)CCO	87.6
carbamoyl	CC(=O)CC(O)C(N)=O	C[C]=O + [CH2]C(O)C(N)=O	87.7

substituent	molecule	product	bond dissociation enthalpy (kcal/mol)
vinyl	C=CCOc1cccc(S(C)(=O)=O)c1	C=C[CH]Oc1cccc(S(C)(=O)=O)c1 + [H]	82.6
formyl	CS(=O)(=O)c1cccc(OCC=O)c1	CS(=O)(=O)c1cccc(O[CH]C=O)c1 + [H]	86.1
phenyl	CS(=O)(=O)c1cccc(OCc2ccccc2)c1	CS(=O)(=O)c1cccc(O[CH]c2ccccc2)c1 + [H]	86.7
ethynyl	C#CCOc1cccc(S(C)(=O)=O)c1	C#C[CH]Oc1cccc(S(C)(=O)=O)c1 + [H]	87.3
acetyl	CC(=O)COc1cccc(S(C)(=O)=O)c1	CC(=O)[CH]Oc1cccc(S(C)(=O)=O)c1 + [H]	87.3
cyano	CS(=O)(=O)c1cccc(OCC#N)c1	CS(=O)(=O)c1cccc(O[CH]C#N)c1 + [H]	89.3
carboxy	CS(=O)(=O)c1cccc(OCC(=O)O)c1	CS(=O)(=O)c1cccc(O[CH]C(=O)O)c1 + [H]	90.7
carbamoyl	CS(=O)(=O)c1cccc(OCC(N)=O)c1	CS(=O)(=O)c1cccc(O[CH]C(N)=O)c1 + [H]	91.4
methoxycarbonyl	COC(=O)COc1cccc(S(C)(=O)=O)c1	COC(=O)[CH]Oc1cccc(S(C)(=O)=O)c1 + [H]	91.5
dimethylamino	CN(C)COc1cccc(S(C)(=O)=O)c1	CN(C)[CH]Oc1cccc(S(C)(=O)=O)c1 + [H]	94.2
methylthio	CSCOc1cccc(S(C)(=O)=O)c1	CS[CH]Oc1cccc(S(C)(=O)=O)c1 + [H]	94.2
mercapto	CS(=O)(=O)c1cccc(OCS)c1	CS(=O)(=O)c1cccc(O[CH]S)c1 + [H]	95.1
cyclopropyl	CS(=O)(=O)c1cccc(OCC2CC2)c1	CS(=O)(=O)c1cccc(O[CH]C2CC2)c1 + [H]	95.1
nitro	CS(=O)(=O)c1cccc(OC[N+](=O)[O-])c1	CS(=O)(=O)c1cccc(O[CH][N+](=O)[O-])c1 + [H]	95.8
methyl	CCOc1cccc(S(C)(=O)=O)c1	C[CH]Oc1cccc(S(C)(=O)=O)c1 + [H]	96.7
amino	CS(=O)(=O)c1cccc(OCN)c1	CS(=O)(=O)c1cccc(O[CH]N)c1 + [H]	96.8
acetamido	CC(=O)NCOc1cccc(S(C)(=O)=O)c1	CC(=O)N[CH]Oc1cccc(S(C)(=O)=O)c1 + [H]	96.8
ethyl	CCCOc1cccc(S(C)(=O)=O)c1	CC[CH]Oc1cccc(S(C)(=O)=O)c1 + [H]	97.0
aminomethyl	CS(=O)(=O)c1cccc(OCCN)c1	CS(=O)(=O)c1cccc(O[CH]CN)c1 + [H]	97.1
hydroxy	CS(=O)(=O)c1cccc(OCO)c1	CS(=O)(=O)c1cccc(O[CH]O)c1 + [H]	97.2
chloro	CS(=O)(=O)c1cccc(OCCl)c1	CS(=O)(=O)c1cccc(O[CH]Cl)c1 + [H]	97.3
isopropyl	CC(C)COc1cccc(S(C)(=O)=O)c1	CC(C)[CH]Oc1cccc(S(C)(=O)=O)c1 + [H]	97.3
tert-butyl	CC(C)(C)COc1cccc(S(C)(=O)=O)c1	CC(C)(C)[CH]Oc1cccc(S(C)(=O)=O)c1 + [H]	97.6
bromo	CS(=O)(=O)c1cccc(OCBr)c1	CS(=O)(=O)c1cccc(O[CH]Br)c1 + [H]	97.7
trifluoromethyl	CS(=O)(=O)c1cccc(OCC(F)(F)F)c1	CS(=O)(=O)c1cccc(O[CH]C(F)(F)F)c1 + [H]	98.0
hydroxymethyl	CS(=O)(=O)c1cccc(OCCO)c1	CS(=O)(=O)c1cccc(O[CH]CO)c1 + [H]	98.0
methylsulfonyl	CS(=O)(=O)COc1cccc(S(C)(=O)=O)c1	CS(=O)(=O)[CH]Oc1cccc(S(C)(=O)=O)c1 + [H]	98.1
methoxy	COCOc1cccc(S(C)(=O)=O)c1	CO[CH]Oc1cccc(S(C)(=O)=O)c1 + [H]	98.2
H	COc1cccc(S(C)(=O)=O)c1	[CH2]Oc1cccc(S(C)(=O)=O)c1 + [H]	98.3
acetoxy	CC(=O)OCOc1cccc(S(C)(=O)=O)c1	CC(=O)O[CH]Oc1cccc(S(C)(=O)=O)c1 + [H]	99.1
fluoro	CS(=O)(=O)c1cccc(OCF)c1	CS(=O)(=O)c1cccc(O[CH]F)c1 + [H]	100.5

Deprotonation enthalpy:

substituent	molecule	product	deprotonation enthalpy (kcal/mol)
fluoro	CC(=O)OCC(=O)CC(O)F	CC(=O)OCC(=O)[CH-]C(O)F	342.2
hydroxymethyl	CC(=O)OCC(=O)CC(O)CO	CC(=O)OCC(=O)[CH-]C(O)CO	345.1
silyl	CC(=O)OCC(=O)CC(O)[SiH3]	CC(=O)OCC(=O)[CH-]C(O)[SiH3]	346.6
propargyl	C#CCC(O)CC(=O)COC(C)=O	C#CCC(O)[CH-]C(=O)COC(C)=O	348.0
cyclobutyl	CC(=O)OCC(=O)CC(O)C1CCC1	CC(=O)OCC(=O)[CH-]C(O)C1CCC1	349.7
H	CC(=O)OCC(=O)CCO	CC(=O)OCC(=O)[CH-]CO	353.4